**Conformers, calculated (gas phase, atoms numbered as in the SMILES, hydrogens last, from a machine-learned potential, ±0.4 kJ/mol)**

C[C@](CNO)([N+](=O)[O-])[C@@]1(OC(F)(F)F)[C@H](N)N[C@H]1C#N:

conformer,shape,energy above the lowest (kJ/mol)
1,C1-C2-C3-N4 64°; C2-C3-N4-O5 107°; C3-N4-O5-H27 -105°; C1-C2-N6-O7 -106°; C1-C2-C9-O10 -162°; hydrogen bond O5-H···N16 1.86 Å,0.00
2,C1-C2-C3-N4 -163°; C2-C3-N4-O5 90°; C3-N4-O5-H27 -121°; C1-C2-N6-O7 -153°; C1-C2-C9-O10 61°,4.46
3,C1-C2-C3-N4 -52°; C2-C3-N4-O5 -87°; C3-N4-O5-H27 122°; C1-C2-N6-O7 -172°; C1-C2-C9-O10 71°,6.86
4,C1-C2-C3-N4 176°; C2-C3-N4-O5 89°; C3-N4-O5-H27 -128°; C1-C2-N6-O7 -117°; C1-C2-C9-O10 -60°; hydrogen bond O5-H···N20 2.06 Å,7.25
5,C1-C2-C3-N4 165°; C2-C3-N4-O5 -166°; C3-N4-O5-H27 100°; C1-C2-N6-O7 167°; C1-C2-C9-O10 52°; hydrogen bond O5-H···N20 2.29 Å,8.38

COC(=O)c1ccc(C(N)=O)o1:

conformer,shape,energy above the lowest (kJ/mol)
1,C1-O2-C3-O4 0°; O2-C3-C5-C6 0°; C7-C8-C9-N10 180°; C8-C9-N10-H18 179°,0.00
2,C1-O2-C3-O4 0°; O2-C3-C5-C6 180°; C7-C8-C9-N10 -180°; C8-C9-N10-H18 0°,1.08
3,C1-O2-C3-O4 0°; O2-C3-C5-C6 179°; C7-C8-C9-N10 12°; C8-C9-N10-H18 23°,18.01
4,C1-O2-C3-O4 -1°; O2-C3-C5-C6 -1°; C7-C8-C9-N10 14°; C8-C9-N10-H18 24°,20.71